Conformers, calculated (isolated molecules, atoms numbered as in the SMILES, hydrogens last, ±0.4 kJ/mol)

**CSc1cnc(SC)cn1**

conformer,shape,relative energy (kJ/mol)
1,C1-S2-C3-C4 -179°; N5-C6-S7-C8 1°,0.0
2,C1-S2-C3-C4 179°; N5-C6-S7-C8 180°,6.6

**O/N=C\N1[C@H]2CCO[C@H]21**

conformer,shape,relative energy (kJ/mol)
1,H10-O1-N2-C3 178°; N2-C3-N4-C5 132°,0.0
2,H10-O1-N2-C3 177°; N2-C3-N4-C5 64°,0.7
3,H10-O1-N2-C3 0°; N2-C3-N4-C5 -151°,12.8
4,H10-O1-N2-C3 17°; N2-C3-N4-C5 75°,13.7